**Vibrations (computed, isolated molecules, harmonic)**

**CC(C)COc1cccc(C2CC2)c1, C13H18O**

Frequencies (harmonic, cm-1): 33, 45, 67, 82, 129, 160, 166, 218, 239, 246, 257, 305, 350, 383, 401, 435, 470, 495, 544, 615, 628, 706, 729, 781, 795, 831, 856, 873, 886, 891, 931, 934, 940, 956, 976, 980, 995, 1013, 1052, 1075, 1078, 1096, 1115, 1133, 1169, 1183, 1196, 1198, 1207, 1214, 1236, 1267, 1287, 1327, 1335, 1350, 1381, 1408, 1414, 1421, 1433, 1476, 1487, 1495, 1498, 1511, 1512, 1519, 1522, 1536, 1631, 1664, 2991, 3029, 3030, 3035, 3050, 3100, 3105, 3116, 3132, 3144, 3147, 3173, 3179, 3184, 3195, 3225, 3230, 3244
Zero-point energy: 175.9 kcal/mol
Entropy at 298.15 K (vibrations below 60 cm^-1 counted as 60): 493.9 J/(mol K)
Rotational constants (GHz): 1.385, 0.309, 0.265

**OCCC1=C[C@H]1CCl, C6H9ClO**

Frequencies (harmonic, cm-1): 62, 83, 121, 162, 186, 280, 328, 374, 393, 467, 558, 656, 706, 736, 871, 886, 916, 986, 1032, 1050, 1072, 1081, 1107, 1173, 1203, 1249, 1269, 1292, 1363, 1394, 1405, 1426, 1463, 1484, 1510, 1826, 3028, 3042, 3080, 3086, 3086, 3100, 3154, 3286, 3805
Zero-point energy: 87.0 kcal/mol
Entropy at 298.15 K (vibrations below 60 cm^-1 counted as 60): 393.4 J/(mol K)
Rotational constants (GHz): 2.007, 1.459, 0.945

**C#Cc1cccc(NCC(C)=O)c1, C11H11NO**

Frequencies (harmonic, cm-1): 45, 52, 74, 96, 135, 146, 152, 235, 249, 314, 365, 435, 466, 473, 484, 535, 546, 610, 614, 628, 634, 657, 699, 740, 796, 852, 868, 885, 894, 960, 985, 997, 1015, 1091, 1105, 1164, 1184, 1198, 1218, 1253, 1287, 1326, 1357, 1377, 1405, 1461, 1474, 1486, 1490, 1511, 1548, 1632, 1653, 1781, 2164, 2962, 3026, 3048, 3119, 3168, 3176, 3196, 3205, 3216, 3463, 3573
Zero-point energy: 120.0 kcal/mol
Entropy at 298.15 K (vibrations below 60 cm^-1 counted as 60): 470.4 J/(mol K)
Rotational constants (GHz): 1.559, 0.385, 0.312

**CO/N=C/[C@H]1COCC[C@@]1(CN)N(O)Cc1cscn1, C12H20N4O3S**

Frequencies (harmonic, cm-1): 21, 32, 45, 56, 69, 94, 101, 140, 156, 163, 176, 189, 209, 222, 233, 242, 261, 287, 313, 322, 361, 384, 400, 422, 456, 491, 495, 529, 547, 568, 589, 612, 627, 648, 695, 729, 762, 766, 831, 835, 859, 867, 888, 895, 909, 918, 922, 961, 968, 976, 993, 1016, 1055, 1063, 1077, 1091, 1105, 1144, 1148, 1154, 1166, 1185, 1191, 1216, 1224, 1237, 1241, 1261, 1278, 1295, 1299, 1325, 1330, 1334, 1354, 1379, 1390, 1401, 1407, 1420, 1428, 1440, 1456, 1469, 1470, 1483, 1492, 1501, 1508, 1517, 1520, 1564, 1668, 1679, 2996, 3001, 3009, 3034, 3034, 3050, 3066, 3094, 3102, 3109, 3109, 3115, 3118, 3135, 3154, 3231, 3251, 3520, 3602, 3655
Zero-point energy: 208.1 kcal/mol
Entropy at 298.15 K (vibrations below 60 cm^-1 counted as 60): 610.4 J/(mol K)
Rotational constants (GHz): 0.410, 0.229, 0.171

**CO/N=C\[C@H]1COCC[C@]1(CN)N(O)Cc1cscn1, C12H20N4O3S**

Frequencies (harmonic, cm-1): 29, 37, 44, 60, 66, 99, 112, 128, 146, 153, 172, 189, 202, 210, 234, 245, 286, 311, 318, 343, 366, 383, 418, 460, 481, 491, 502, 512, 542, 555, 596, 614, 649, 671, 696, 743, 773, 791, 824, 840, 842, 856, 888, 895, 896, 914, 920, 926, 959, 982, 1000, 1012, 1035, 1050, 1054, 1100, 1110, 1121, 1135, 1149, 1160, 1182, 1185, 1206, 1227, 1239, 1249, 1259, 1286, 1288, 1329, 1344, 1351, 1357, 1365, 1371, 1380, 1392, 1401, 1404, 1426, 1454, 1464, 1469, 1475, 1489, 1489, 1503, 1515, 1517, 1523, 1566, 1677, 1680, 2978, 3028, 3039, 3056, 3059, 3069, 3080, 3105, 3115, 3117, 3122, 3124, 3133, 3153, 3166, 3233, 3256, 3501, 3586, 3667
Zero-point energy: 208.6 kcal/mol
Entropy at 298.15 K (vibrations below 60 cm^-1 counted as 60): 609.2 J/(mol K)
Rotational constants (GHz): 0.523, 0.181, 0.158

**CO/N=C\[C@H]1COCC[C@@]1(CN)N(O)Cc1cscn1, C12H20N4O3S**

Frequencies (harmonic, cm-1): 30, 42, 51, 65, 82, 101, 116, 124, 139, 162, 175, 186, 198, 225, 234, 264, 282, 295, 303, 314, 344, 361, 387, 402, 431, 479, 496, 518, 539, 562, 598, 629, 668, 671, 693, 745, 757, 794, 827, 838, 856, 860, 864, 876, 894, 897, 920, 933, 952, 960, 982, 1013, 1027, 1063, 1070, 1098, 1102, 1108, 1140, 1158, 1165, 1177, 1189, 1219, 1223, 1240, 1252, 1266, 1287, 1290, 1312, 1332, 1332, 1344, 1348, 1369, 1375, 1389, 1394, 1406, 1420, 1428, 1454, 1466, 1469, 1489, 1493, 1501, 1509, 1519, 1522, 1554, 1664, 1687, 2970, 2990, 3016, 3040, 3051, 3056, 3091, 3101, 3109, 3111, 3123, 3124, 3146, 3147, 3193, 3229, 3260, 3506, 3589, 3825
Zero-point energy: 208.2 kcal/mol
Entropy at 298.15 K (vibrations below 60 cm^-1 counted as 60): 608.9 J/(mol K)
Rotational constants (GHz): 0.484, 0.217, 0.178